# Isomers, computed (isolated molecules, 298.15 K)

## C17H18N2O5 (±1.4 kJ/mol)

isomer: ΔH relative to the lowest isomer listed (kJ/mol)
- NC(=O)c1cc(C#C[C@@]2(N)CCC[C@H]3OCO[C@H]32)ccc1C(=O)O: 0.0
- NC(=O)c1cc(C#C[C@@]2(N)CCC[C@@H]3OCO[C@@H]32)ccc1C(=O)O: 1.7
- NC(=O)c1cc(C#C[C@@]2(N)CCC[C@@H]3OCO[C@H]32)ccc1C(=O)O: 8.4
- NC(=O)c1cc(C#C[C@@]2(N)CCC[C@H]3OCO[C@@H]32)ccc1C(=O)O: 9.5

## C7H12Si (±1.5 kJ/mol)

- [SiH3]C1=C[C@@H]2CC[C@H]1C2: 0.0
- C=CC/C=C/C=C/[SiH3]: 88.7
- C=C/C(=C/[SiH3])C1CC1: 118.3
- C=C(C)C=C=CC[SiH3]: 120.4
- C#CC[SiH2]CCC=C: 125.3
- C#CC[SiH2]C1CCC1: 150.9
- [SiH3]CC#CC1CCC1: 159.9
- [SiH3]C1=C[C@@H]1C1CCC1: 234.3

## C12H23N3O (±1.1 kJ/mol)

- NC[C@@H]1C[C@@H](NC(=O)C2CCC2)CCCN1: 0.0
- NC[C@@H]1C[C@H](NC(=O)C2CCC2)CCCN1: 3.7

## C7H10F3NS (±0.9 kJ/mol)

- FC(F)(F)[C@@]12CC[C@@H]1SCNC2: 0.0
- FC(F)(F)[C@@]12CC[C@H]1SCNC2: 51.5

## C4H8ClNO4 (±0.8 kJ/mol)

- O=[N+]([O-])C[C@@H](O)[C@@H](O)CCl: 0.0
- O=[N+]([O-])C[C@@H](O)[C@H](O)CCl: 0.9

## C15H12N2O (±1.2 kJ/mol)

- N#Cc1ccc([C@@H]2N[C@H]2Oc2ccccc2)cc1: 0.0
- N#Cc1ccc([C@@H]2N[C@@H]2Oc2ccccc2)cc1: 2.5

## C9H13NOS (±2 kJ/mol)

- CC(=O)c1nc(C(C)(C)C)cs1: 0.0
- Nc1ccc(CSCCO)cc1: 35.5
- Cc1nscc1C[C@@H]1CCCO1: 63.5
- NC[C@@H](S)COc1ccccc1: 77.7

## C17H27FN2O (±1.3 kJ/mol)

- CN/C(=C/[C@@H]1CC[C@@H]2N[C@H]12)[C@@H]1CC[C@@H](F)[C@H](CC(C)=O)C1: 0.0
- CN/C(=C/[C@@H]1CC[C@H]2N[C@@H]12)[C@@H]1CC[C@H](F)[C@H](CC(C)=O)C1: 2.8
- CN/C(=C/[C@@H]1CC[C@@H]2N[C@H]12)[C@H]1CC[C@H](F)[C@H](CC(C)=O)C1: 12.0